**Electron affinities of radicals (computed, gas phase, 298.15 K, from a machine-learned potential, ±0.02 eV)**

radical,anion,electron affinity (eV)
[N-]=[N+]=CCC([O])CC(F)(F)F,[N-]=[N+]=CCC([O-])CC(F)(F)F,2.760